## Bond dissociation enthalpies (computed, isolated molecules, 298.15 K, some bonds left out, machine-learned potential, ±0.5 kcal/mol)

### NCC(=O)OCc1ccccc1

bond: radicals formed | bond dissociation enthalpy (kcal/mol)
- C-H: NCC(=O)OCc1[c]cccc1 + hydrogen atom, [H] | 112.8
- C-H: NCC(=O)OCc1cc[c]cc1 + hydrogen atom, [H] | 112.8
- C-H: NCC(=O)OCc1c[c]ccc1 + hydrogen atom, [H] | 112.7
- C-C: [CH2]OC(=O)CN + phenyl radical, [c]1ccccc1 | 102.0
- N-H: [NH]CC(=O)OCc1ccccc1 + hydrogen atom, [H] | 100.6
- C-O: NC[C]=O + [O]Cc1ccccc1 | 99.6
- C-H: NCC(=O)O[CH]c1ccccc1 + hydrogen atom, [H] | 87.7
- C-C: [CH2]N + O=[C]OCc1ccccc1 | 86.5
- C-N: amino radical, [NH2] + [CH2]C(=O)OCc1ccccc1 | 82.6
- C-H: N[CH]C(=O)OCc1ccccc1 + hydrogen atom, [H] | 80.9

### NCC(=O)OCc1ccco1

- C-H: NCC(=O)OCc1[c]cco1 + hydrogen atom, [H] | 120.7
- C-H: NCC(=O)OCc1c[c]co1 + hydrogen atom, [H] | 120.0
- C-H: NCC(=O)OCc1cc[c]o1 + hydrogen atom, [H] | 119.7
- C-C: [CH2]OC(=O)CN + [c]1ccco1 | 110.5
- N-H: [NH]CC(=O)OCc1ccco1 + hydrogen atom, [H] | 100.6
- C-O: NC[C]=O + [O]Cc1ccco1 | 100.3
- C-C: [CH2]N + O=[C]OCc1ccco1 | 86.5
- C-H: NCC(=O)O[CH]c1ccco1 + hydrogen atom, [H] | 86.4
- C-N: amino radical, [NH2] + [CH2]C(=O)OCc1ccco1 | 82.5
- C-H: N[CH]C(=O)OCc1ccco1 + hydrogen atom, [H] | 81.4